Calculated electron affinities of radicals (gas phase, 298.15 K, machine-learned potential, ±2 kJ/mol):

radical	anion	electron affinity (kJ/mol)
CC([O])(C#N)COc1ccccc1	CC([O-])(C#N)COc1ccccc1	309.9
CSc1cccc(C(=O)[N]CN)c1	CSc1cccc(C(=O)[N-]CN)c1	303.1
CSc1cccc(C(=O)NC[NH])c1	CSc1cccc(C(=O)NC[NH-])c1	150.0
C=C(C)COCOCCC[O]	C=C(C)COCOCCC[O-]	221.2